A relaxed molecule: calculated positions (bohr); atoms in the order of the SMILES, hydrogens last

CC(=O)C[C@@H]1CN1C#N

atom x y z
C1 -1.288 1.630 -4.272
C2 -1.378 -0.488 -2.388
O3 -1.400 -2.693 -2.990
C4 -1.449 0.275 0.388
C5 -0.273 -1.696 2.047
C6 1.061 -0.953 4.383
N7 2.535 -1.834 2.170
C8 3.777 -0.036 0.860
N9 4.872 1.436 -0.343
H10 -1.565 0.902 -6.169
H11 0.559 2.540 -4.132
H12 -2.712 3.053 -3.830
H13 -0.534 2.104 0.644
H14 -3.435 0.511 0.905
H15 -1.095 -3.559 1.941
H16 1.176 1.039 4.819
H17 1.144 -2.235 5.968

Double bond: C2=O3
Triple bond: C8#N9

Angles: C1–C2–O3 123°, C1–C2–C4 116°, O3–C2–C4 121°, C2–C4–C5 112°, C4–C5–C6 120°, C4–C5–N7 118°, C6–C5–N7 60°, C5–C6–N7 60°, C5–N7–C6 60°, C5–N7–C8 115°, C6–N7–C8 116°, N7–C8–N9 177°